## Isomers, calculated (isolated molecules, 298.15 K, machine-learned potential, ±0.2 kcal/mol)

### C6H12N2O

isomer	relative enthalpy (kcal/mol)
CC[C@@H]1N[C@H]1NC(C)=O	0.2
CC[C@@H]1N[C@@H]1NC(C)=O	0.0

### C16H25NO3

isomer	relative enthalpy (kcal/mol)
C=C[C@@H]1CCCC[C@@H](NC(=O)[C@@H]2CC[C@]2(C)C(=O)O)C1	3.4
C=C[C@@H]1CCCC[C@H](NC(=O)[C@@H]2CC[C@@]2(C)C(=O)O)C1	0.0
C=C[C@@H]1CCCC[C@@H](NC(=O)[C@H]2CC[C@@]2(C)C(=O)O)C1	0.7
C=C[C@@H]1CCCC[C@@H](NC(=O)[C@@H]2CC[C@@]2(C)C(=O)O)C1	0.5